# Enthalpies of isomers (calculated, gas phase, 298.15 K, ±1.1 kJ/mol)

## C11H17F2NO

isomer	enthalpy above the lowest of these (kJ/mol)
CC(=O)[C@]12CCCC[C@H]1CCN2C(F)F	0.0
CC(=O)[C@]12CCCC[C@@H]1CCN2C(F)F	14.3

## C11H22N2O3S3

isomer	enthalpy above the lowest of these (kJ/mol)
CS[C@]1(NC(C)=O)CC[C@@H](S(N)(=O)=O)C[C@@]1(C)SC	0.0
CS[C@]1(NC(C)=O)CC[C@H](S(N)(=O)=O)C[C@@]1(C)SC	0.2
CS[C@]1(C)C[C@H](S(N)(=O)=O)CC[C@]1(NC(C)=O)SC	7.1
CS[C@]1(C)C[C@@H](S(N)(=O)=O)CC[C@]1(NC(C)=O)SC	16.3